**Calculated enthalpies of isomers of C10H10N2O3 (isolated molecules, 298.15 K, ±1 kJ/mol)**

isomer,relative enthalpy (kJ/mol)
C[C@H]1C(=O)N[C@@H]1c1ccc([N+](=O)[O-])cc1,0.0
C[C@H]1C(=O)N[C@H]1c1ccc([N+](=O)[O-])cc1,1.2